**Heats of reaction (calculated, gas phase, 298.15 K, ±3 kJ/mol)**

| reaction | type | reaction enthalpy (kJ/mol) | Gibbs energy of reaction (kJ/mol) |
| --- | --- | --- | --- |
| O=CC1CC(=O)N(O)C1 + ClCl = O=CC1CC(=O)N(O)C1Cl + Cl | chlorination of a saturated carbon | -128 | -126 |